Isomers of C9H13F3O (computed, gas phase, 298.15 K, ±0.2 kcal/mol)

isomer: ΔH relative to the lowest isomer listed (kcal/mol)
CC(C)/C=C(/OC(F)(F)F)C1CC1: 0.6
CC(C)/C=C(\OC(F)(F)F)C1CC1: 0.0